## Calculated binding of pairs of molecules (isolated molecules, best geometry found, against the relaxed molecules far apart, ±0.1 kcal/mol)

pair: interaction energy (kcal/mol), closest contact
CBC#N with Oc1ccccc1: -6.9, B···C 2.69 Å
N#C/C=N/N with CO: -7.2, H···O 2.10 Å
C#N with CS(C)=O: -7.8, H···O 1.94 Å
[O-][N+]#CO with c1ccccc1: -6.8, H···C 2.36 Å
CC with CC#N: -1.6, H···H 2.78 Å
O=C=CCS with c1cc[nH]c1: -5.9, H···N 2.53 Å
CC with C#N: -1.2, H···H 2.39 Å
S=C=NCS with CBr: -4.2, H···Br 2.95 Å
FC(F)CCS with Clc1ccccc1: -4.9, H···C 2.82 Å
O=C1CC[C@@H]1S with Br: -5.6, O···H 1.91 Å
N#CCCP with CBr: -4.0, N···H 2.45 Å
S=CBr with N: -4.4, H···N 2.27 Å